# Calculated conformers (isolated molecules, atoms numbered as in the SMILES, hydrogens last, ±0.4 kJ/mol)

## FC(F)(F)c1ccc(C2=C[C@@H]2c2cccs2)cc1

conformer: shape, ΔE (kJ/mol)
1: F1-C2-C5-C6 147°; C7-C8-C9-C10 -9°; C10-C11-C12-C13 151°, 0.00
2: F1-C2-C5-C6 87°; C7-C8-C9-C10 -11°; C10-C11-C12-C13 -30°, 2.61
3: F1-C2-C5-C6 -5°; C7-C8-C9-C10 166°; C10-C11-C12-C13 -32°, 2.63
4: F1-C2-C5-C6 47°; C7-C8-C9-C10 4°; C10-C11-C12-C13 -127°, 10.99

## C1CCC(O[C@@]2(CC[C@@H]3CC[C@@H]4CS[C@@H]34)CCS2)C1

1: C3-C4-O5-C6 154°; C4-O5-C6-C7 166°; O5-C6-C7-C8 -62°; C6-C7-C8-C9 179°; C7-C8-C9-C10 -65°, 0.00
2: C3-C4-O5-C6 139°; C4-O5-C6-C7 172°; O5-C6-C7-C8 -62°; C6-C7-C8-C9 179°; C7-C8-C9-C10 -64°, 2.74
3: C3-C4-O5-C6 -145°; C4-O5-C6-C7 -175°; O5-C6-C7-C8 179°; C6-C7-C8-C9 180°; C7-C8-C9-C10 -65°, 3.55
4: C3-C4-O5-C6 124°; C4-O5-C6-C7 177°; O5-C6-C7-C8 178°; C6-C7-C8-C9 180°; C7-C8-C9-C10 179°, 4.53
5: C3-C4-O5-C6 122°; C4-O5-C6-C7 177°; O5-C6-C7-C8 180°; C6-C7-C8-C9 -179°; C7-C8-C9-C10 180°, 4.69

## C1CCC(O[C@@]2(CC[C@@H]3CC[C@H]4CS[C@@H]34)CCS2)C1

1: C3-C4-O5-C6 -122°; C4-O5-C6-C7 177°; O5-C6-C7-C8 -61°; C6-C7-C8-C9 -177°; C7-C8-C9-C10 -68°, 0.00
2: C3-C4-O5-C6 -149°; C4-O5-C6-C7 -176°; O5-C6-C7-C8 -58°; C6-C7-C8-C9 -167°; C7-C8-C9-C10 -176°, 0.49
3: C3-C4-O5-C6 -147°; C4-O5-C6-C7 -175°; O5-C6-C7-C8 71°; C6-C7-C8-C9 -59°; C7-C8-C9-C10 -59°, 1.72
4: C3-C4-O5-C6 -152°; C4-O5-C6-C7 -179°; O5-C6-C7-C8 58°; C6-C7-C8-C9 -79°; C7-C8-C9-C10 -136°, 3.92
5: C3-C4-O5-C6 -112°; C4-O5-C6-C7 173°; O5-C6-C7-C8 -62°; C6-C7-C8-C9 -178°; C7-C8-C9-C10 -62°, 6.70

## OB(O)/C=C\[C@@H](O)C(F)F

1: H11-O1-B2-O3 174°; O1-B2-O3-H12 -1°; O1-B2-C4-C5 -23°; C4-C5-C6-O7 60°; C5-C6-O7-H16 50°; hydrogen bond O1-H···O7 1.84 Å, 0.00
2: H11-O1-B2-O3 179°; O1-B2-O3-H12 -1°; O1-B2-C4-C5 161°; C4-C5-C6-O7 80°; C5-C6-O7-H16 -74°; hydrogen bond O7-H···O3 2.12 Å, 18.17
3: H11-O1-B2-O3 2°; O1-B2-O3-H12 0°; O1-B2-C4-C5 10°; C4-C5-C6-O7 155°; C5-C6-O7-H16 174°, 19.89
4: H11-O1-B2-O3 -2°; O1-B2-O3-H12 1°; O1-B2-C4-C5 -10°; C4-C5-C6-O7 146°; C5-C6-O7-H16 -179°, 20.76
5: H11-O1-B2-O3 -3°; O1-B2-O3-H12 0°; O1-B2-C4-C5 -14°; C4-C5-C6-O7 73°; C5-C6-O7-H16 -74°; hydrogen bond O7-H···O1 2.04 Å, 22.42

## c1ncc2c3c(cnc2n1)CCCCC3

1: differs in other angles, 0.00
2: differs in other angles, 11.23
3: differs in other angles, 11.39
4: differs in other angles, 15.33

## Cc1ccc(-c2ccc(OC(F)(F)F)[nH]2)cc1

1: C4-C5-C6-C7 155°; C8-C9-O10-C11 -85°; C9-O10-C11-F12 63°, 0.00
2: C4-C5-C6-C7 25°; C8-C9-O10-C11 2°; C9-O10-C11-F12 60°, 4.32